Relaxed molecules, calculated positions (nm). Atoms in the order of the SMILES, hydrogens last

atom,x (nm),y (nm),z (nm)
C1,0.0507,0.3766,-0.3922
C2,0.1084,0.2794,-0.2923
O3,0.2267,0.2501,-0.2918
N4,0.0201,0.2289,-0.2019
C5,0.0594,0.1298,-0.1024
C6,0.0275,-0.0090,-0.1498
C7,-0.0493,-0.0944,-0.0823
C8,-0.1106,-0.0642,0.0515
C9,-0.0636,-0.1640,0.1559
C10,-0.1539,-0.2463,0.2226
C11,-0.1107,-0.3376,0.3184
C12,0.0243,-0.3446,0.3461
F13,0.0673,-0.4324,0.4383
C14,0.1172,-0.2644,0.2820
C15,0.0721,-0.1740,0.1869
C16,-0.0822,0.0763,0.0961
C17,-0.0054,0.1619,0.0287
H18,-0.0566,0.3908,-0.3813
H19,0.1008,0.4723,-0.3799
H20,0.0724,0.3403,-0.4923
H21,-0.0778,0.2485,-0.2128
H22,0.1678,0.1410,-0.0945
H23,0.0703,-0.0373,-0.2452
H24,-0.0680,-0.1933,-0.1225
H25,-0.2192,-0.0764,0.0432
H26,-0.2594,-0.2396,0.1995
H27,-0.1797,-0.4022,0.3707
H28,0.2219,-0.2732,0.3068
H29,0.1431,-0.1105,0.1356
H30,-0.1254,0.1062,0.1908
H31,0.0124,0.2613,0.0678

Bonds of each atom but hydrogen, with their lengths:
C1: C2 0.1509, H18 0.1088, H19 0.1087, H20 0.1087
C2: C1 0.1509, O3 0.1219, N4 0.1361
O3: C2 0.1219
N4: C2 0.1361, C5 0.1458, H21 0.1004
C5: N4 0.1458, C6 0.1501, C17 0.1497, H22 0.1093
C6: C5 0.1501, C7 0.1332, H23 0.1083
C7: C6 0.1332, C8 0.1502, H24 0.1084
C8: C7 0.1502, C9 0.1519, C16 0.1501, H25 0.1096
C9: C8 0.1519, C10 0.1392, C15 0.1396
C10: C9 0.1392, C11 0.1392, H26 0.1082
C11: C10 0.1392, C12 0.1380, H27 0.1080
C12: C11 0.1380, F13 0.1344, C14 0.1385
F13: C12 0.1344
C14: C12 0.1385, C15 0.1387, H28 0.1080
C15: C9 0.1396, C14 0.1387, H29 0.1082
C16: C8 0.1501, C17 0.1333, H30 0.1083
C17: C5 0.1497, C16 0.1333, H31 0.1083

Double bonds: C2=O3, C6=C7, C16=C17
Aromatic bonds: C9:C10, C9:C15, C10:C11, C11:C12, C12:C14, C14:C15

SMILES: CC(=O)N[C@@H]1C=C[C@@H](c2ccc(F)cc2)C=C1

atom,x (nm),y (nm),z (nm)
C1,0.1142,0.3028,0.0205
O2,0.0813,0.1698,0.0625
C3,0.0195,0.0984,-0.0310
O4,-0.0094,0.1354,-0.1415
O5,-0.0052,-0.0229,0.0193
C6,-0.0725,-0.1114,-0.0709
C7,-0.0892,-0.2476,-0.0070
N8,-0.0372,-0.2624,0.1166
O9,-0.1467,-0.3353,-0.0684
H10,0.1606,0.3493,0.1067
H11,0.1833,0.2997,-0.0633
H12,0.0244,0.3564,-0.0086
H13,-0.0153,-0.1224,-0.1627
H14,-0.1708,-0.0720,-0.0961
H15,-0.0463,-0.3516,0.1614
H16,0.0092,-0.1863,0.1626

Bonds of each atom but hydrogen, with their lengths:
C1: O2 0.1433, H10 0.1084, H11 0.1087, H12 0.1086
O2: C1 0.1433, C3 0.1329
C3: O2 0.1329, O4 0.1201, O5 0.1336
O4: C3 0.1201
O5: C3 0.1336, C6 0.1432
C6: O5 0.1432, C7 0.1514, H13 0.1087, H14 0.1089
C7: C6 0.1514, N8 0.1349, O9 0.1215
N8: C7 0.1349, H15 0.1002, H16 0.1003
O9: C7 0.1215

Double bonds: C3=O4, C7=O9

SMILES: COC(=O)OCC(N)=O

atom,x (nm),y (nm),z (nm)
C1,0.1454,-0.1728,-0.2237
C2,0.0693,-0.1260,-0.1031
O3,0.1022,-0.1545,0.0103
C4,-0.0538,-0.0387,-0.1289
O5,-0.0265,0.0590,-0.2271
C6,-0.1061,0.0203,0.0013
C7,0.0008,0.1022,0.0697
O8,0.0740,0.1755,0.0059
C9,0.0165,0.0893,0.2191
C10,-0.1073,0.1256,0.2968
O11,-0.2108,0.1621,0.2467
H12,0.0772,-0.2128,-0.2986
H13,0.1953,-0.0875,-0.2693
H14,0.2184,-0.2476,-0.1942
H15,-0.1303,-0.1040,-0.1718
H16,0.0238,0.1281,-0.1820
H17,-0.1414,-0.0586,0.0675
H18,-0.1901,0.0862,-0.0201
H19,0.0420,-0.0147,0.2420
H20,0.0993,0.1516,0.2529
H21,-0.0975,0.1174,0.4063

Bonds of each atom but hydrogen, with their lengths:
C1: C2 0.1501, H12 0.1089, H13 0.1088, H14 0.1086
C2: C1 0.1501, O3 0.1215, C4 0.1531
O3: C2 0.1215
C4: C2 0.1531, O5 0.1412, C6 0.1522, H15 0.1093
O5: C4 0.1412, H16 0.0966
C6: C4 0.1522, C7 0.1510, H17 0.1089, H18 0.1089
C7: C6 0.1510, O8 0.1217, C9 0.1508
O8: C7 0.1217
C9: C7 0.1508, C10 0.1506, H19 0.1095, H20 0.1090
C10: C9 0.1506, O11 0.1206, H21 0.1102
O11: C10 0.1206

Double bonds: C2=O3, C7=O8, C10=O11

SMILES: CC(=O)[C@H](O)CC(=O)CC=O

atom,x (nm),y (nm),z (nm)
C1,-0.1566,-0.2813,0.0869
C2,-0.1015,-0.1919,-0.0211
O3,-0.1100,-0.2195,-0.1386
C4,-0.0344,-0.0645,0.0258
C5,0.0211,0.0176,-0.0901
C6,0.0869,0.1414,-0.0397
N7,0.0343,0.2576,-0.0284
O8,-0.0979,0.2610,-0.0693
C9,0.2289,0.1337,0.0091
O10,0.2892,0.0299,0.0109
O11,0.2825,0.2485,0.0513
H12,-0.0771,-0.3101,0.1556
H13,-0.2011,-0.3698,0.0424
H14,-0.2315,-0.2273,0.1449
H15,-0.1076,-0.0067,0.0830
H16,0.0453,-0.0912,0.0956
H17,-0.0587,0.0437,-0.1589
H18,0.0949,-0.0417,-0.1436
H19,-0.1217,0.3534,-0.0578
H20,0.2148,0.3172,0.0419

Bonds of each atom but hydrogen, with their lengths:
C1: C2 0.1506, H12 0.1089, H13 0.1086, H14 0.1090
C2: C1 0.1506, O3 0.1210, C4 0.1514
O3: C2 0.1210
C4: C2 0.1514, C5 0.1525, H15 0.1094, H16 0.1093
C5: C4 0.1525, C6 0.1490, H17 0.1085, H18 0.1087
C6: C5 0.1490, N7 0.1281, C9 0.1503
N7: C6 0.1281, O8 0.1384
O8: N7 0.1384, H19 0.0961
C9: C6 0.1503, O10 0.1201, O11 0.1335
O10: C9 0.1201
O11: C9 0.1335, H20 0.0969

Double bonds: C2=O3, C6=N7, C9=O10

SMILES: CC(=O)CC/C(=N\O)C(=O)O

atom,x (nm),y (nm),z (nm)
C1,-0.0141,0.1643,0.2193
C2,0.0360,0.1792,0.0970
C3,-0.0181,0.1089,-0.0229
C4,0.0743,-0.0029,-0.0723
C5,0.0682,-0.1222,0.0186
C6,0.1651,-0.1451,0.1160
C7,0.1557,-0.2535,0.2026
C8,0.0475,-0.3396,0.1914
Cl9,0.0347,-0.4750,0.2987
C10,-0.0507,-0.3191,0.0953
C11,-0.0396,-0.2104,0.0096
O12,-0.0313,0.2088,-0.1265
C13,-0.1206,0.1807,-0.2234
C14,-0.1259,0.2912,-0.3244
O15,-0.1864,0.0799,-0.2265
H16,0.0303,0.2136,0.3046
H17,-0.1006,0.1018,0.2372
H18,0.1230,0.2418,0.0799
H19,-0.1167,0.0674,-0.0022
H20,0.0419,-0.0313,-0.1724
H21,0.1761,0.0357,-0.0791
H22,0.2491,-0.0775,0.1247
H23,0.2310,-0.2712,0.2780
H24,-0.1339,-0.3875,0.0880
H25,-0.1157,-0.1936,-0.0655
H26,-0.1509,0.3849,-0.2751
H27,-0.2002,0.2674,-0.3998
H28,-0.0281,0.3032,-0.3706

Bonds of each atom but hydrogen, with their lengths:
C1: C2 0.1330, H16 0.1081, H17 0.1082
C2: C1 0.1330, C3 0.1491, H18 0.1085
C3: C2 0.1491, C4 0.1532, O12 0.1445, H19 0.1090
C4: C3 0.1532, C5 0.1501, H20 0.1090, H21 0.1091
C5: C4 0.1501, C6 0.1393, C11 0.1396
C6: C5 0.1393, C7 0.1391, H22 0.1082
C7: C6 0.1391, C8 0.1387, H23 0.1080
C8: C7 0.1387, Cl9 0.1732, C10 0.1389
Cl9: C8 0.1732
C10: C8 0.1389, C11 0.1389, H24 0.1080
C11: C5 0.1396, C10 0.1389, H25 0.1082
O12: C3 0.1445, C13 0.1347
C13: O12 0.1347, C14 0.1498, O15 0.1204
C14: C13 0.1498, H26 0.1088, H27 0.1085, H28 0.1088
O15: C13 0.1204

Double bonds: C1=C2, C13=O15
Aromatic bonds: C5:C6, C5:C11, C6:C7, C7:C8, C8:C10, C10:C11

SMILES: C=C[C@H](Cc1ccc(Cl)cc1)OC(C)=O

atom,x (nm),y (nm),z (nm)
C1,-0.3047,0.0310,0.0300
S2,-0.1873,-0.1052,0.0288
O3,-0.1850,-0.1591,0.1671
C4,-0.0378,-0.0003,0.0165
C5,-0.0043,0.0403,-0.1262
C6,0.1102,0.1412,-0.1249
C7,0.2194,0.1014,-0.0303
C8,0.2070,0.0083,0.0644
C9,0.0788,-0.0663,0.0884
N10,0.1030,-0.2105,0.0477
O11,0.1783,-0.2735,0.1195
O12,0.0494,-0.2527,-0.0535
H13,-0.4037,-0.0134,0.0362
H14,-0.2857,0.0929,0.1175
H15,-0.2959,0.0883,-0.0622
H16,-0.0601,0.0887,0.0763
H17,-0.0917,0.0839,-0.1751
H18,0.0240,-0.0484,-0.1826
H19,0.0731,0.2401,-0.0962
H20,0.1513,0.1524,-0.2253
H21,0.3142,0.1530,-0.0395
H22,0.2900,-0.0173,0.1286
H23,0.0573,-0.0746,0.1946

Bonds of each atom but hydrogen, with their lengths:
C1: S2 0.1798, H13 0.1087, H14 0.1089, H15 0.1089
S2: C1 0.1798, O3 0.1484, C4 0.1830
O3: S2 0.1484
C4: S2 0.1830, C5 0.1521, C9 0.1521, H16 0.1095
C5: C4 0.1521, C6 0.1526, H17 0.1092, H18 0.1089
C6: C5 0.1526, C7 0.1499, H19 0.1095, H20 0.1091
C7: C6 0.1499, C8 0.1334, H21 0.1083
C8: C7 0.1334, C9 0.1503, H22 0.1080
C9: C4 0.1521, C8 0.1503, N10 0.1518, H23 0.1087
N10: C9 0.1518, O11 0.1216, O12 0.1220
O11: N10 0.1216
O12: N10 0.1220

Double bonds: S2=O3, C7=C8, N10=O11

SMILES: C[S@](=O)[C@@H]1CCC=C[C@@H]1[N+](=O)[O-]

atom,x (nm),y (nm),z (nm)
C1,0.4220,-0.4292,-0.0272
O2,0.3149,-0.3982,0.0600
C3,0.2406,-0.2888,0.0300
C4,0.1356,-0.2609,0.1180
C5,0.0541,-0.1517,0.0961
C6,0.0752,-0.0676,-0.0139
C7,-0.0114,0.0474,-0.0359
C8,-0.1184,0.0978,0.0313
C9,-0.1558,0.2119,-0.0447
C10,-0.2648,0.3044,-0.0192
C11,-0.3544,0.3006,0.0846
C12,-0.4485,0.4066,0.0796
C13,-0.4281,0.4884,-0.0279
S14,-0.2957,0.4377,-0.1234
N15,-0.0775,0.2284,-0.1488
O16,0.0144,0.1242,-0.1436
C17,0.1800,-0.0961,-0.1009
C18,0.2628,-0.2060,-0.0797
H19,0.3859,-0.4493,-0.1282
H20,0.4684,-0.5184,0.0132
H21,0.4950,-0.3482,-0.0302
H22,0.1202,-0.3264,0.2025
H23,-0.0267,-0.1313,0.1649
H24,-0.1642,0.0600,0.1208
H25,-0.3525,0.2248,0.1614
H26,-0.5271,0.4216,0.1520
H27,-0.4842,0.5760,-0.0561
H28,0.1974,-0.0320,-0.1861
H29,0.3431,-0.2254,-0.1490

Bonds of each atom but hydrogen, with their lengths:
C1: O2 0.1415, H19 0.1091, H20 0.1084, H21 0.1091
O2: C1 0.1415, C3 0.1356
C3: O2 0.1356, C4 0.1398, C18 0.1392
C4: C3 0.1398, C5 0.1380, H22 0.1080
C5: C4 0.1380, C6 0.1401, H23 0.1081
C6: C5 0.1401, C7 0.1456, C17 0.1392
C7: C6 0.1456, C8 0.1360, O16 0.1348
C8: C7 0.1360, C9 0.1421, H24 0.1074
C9: C8 0.1421, C10 0.1452, N15 0.1313
C10: C9 0.1452, C11 0.1372, S14 0.1720
C11: C10 0.1372, C12 0.1418, H25 0.1079
C12: C11 0.1418, C13 0.1366, H26 0.1079
C13: C12 0.1366, S14 0.1709, H27 0.1078
S14: C10 0.1720, C13 0.1709
N15: C9 0.1313, O16 0.1390
O16: C7 0.1348, N15 0.1390
C17: C6 0.1392, C18 0.1392, H28 0.1080
C18: C3 0.1392, C17 0.1392, H29 0.1078

Aromatic bonds: C3:C4, C3:C18, C4:C5, C5:C6, C6:C17, C7:C8, C7:O16, C8:C9, C9:N15, C10:C11, C10:S14, C11:C12, C12:C13, C13:S14, N15:O16, C17:C18

SMILES: COc1ccc(-c2cc(-c3cccs3)no2)cc1

atom,x (nm),y (nm),z (nm)
C1,0.0954,0.0305,-0.1641
C2,-0.0227,-0.0410,-0.0989
C3,-0.1393,-0.0470,-0.1967
C4,0.0167,-0.1825,-0.0570
N5,-0.0704,0.0355,0.0181
C6,0.0100,0.0534,0.1152
C7,-0.0319,0.1281,0.2328
C8,0.0522,0.1485,0.3344
Cl9,0.0088,0.2359,0.4757
H10,0.1250,-0.0213,-0.2552
H11,0.1817,0.0339,-0.0976
H12,0.0678,0.1327,-0.1898
H13,-0.1696,0.0537,-0.2249
H14,-0.1112,-0.1019,-0.2867
H15,-0.2246,-0.0964,-0.1505
H16,-0.0662,-0.2310,-0.0055
H17,0.0420,-0.2418,-0.1449
H18,0.1031,-0.1821,0.0094
H19,0.1125,0.0147,0.1162
H20,-0.1330,0.1664,0.2344
H21,0.1537,0.1115,0.3354

Bonds of each atom but hydrogen, with their lengths:
C1: C2 0.1527, H10 0.1089, H11 0.1090, H12 0.1089
C2: C1 0.1527, C3 0.1523, C4 0.1527, N5 0.1477
C3: C2 0.1523, H13 0.1089, H14 0.1091, H15 0.1089
C4: C2 0.1527, H16 0.1090, H17 0.1090, H18 0.1090
N5: C2 0.1477, C6 0.1273
C6: N5 0.1273, C7 0.1455, H19 0.1096
C7: C6 0.1455, C8 0.1335, H20 0.1081
C8: C7 0.1335, Cl9 0.1717, H21 0.1080
Cl9: C8 0.1717

Double bonds: N5=C6, C7=C8

SMILES: CC(C)(C)/N=C/C=C/Cl